# Electron affinities of radicals, calculated (isolated molecules, 298.15 K, ±0.5 kcal/mol)

radical,anion,electron affinity (kcal/mol)
O=C(O)[C]1CO1,O=C(O)[C-]1CO1,40.0
Cc1ccc(C([NH])(O)CC2CCC2)cc1,Cc1ccc(C([NH-])(O)CC2CCC2)cc1,41.1
N#C[CH]OC(=O)CF,N#C[CH-]OC(=O)CF,48.0
C#C[CH]C(=O)NCOC,C#C[CH-]C(=O)NCOC,48.7
[CH2]C(=O)Nc1ccnc(C2CC2)c1,[CH2-]C(=O)Nc1ccnc(C2CC2)c1,50.7
N#CCOC(=O)[CH]F,N#CCOC(=O)[CH-]F,51.1
C=Cc1ccc2c(c1)[N]C=C2C1CC1,C=Cc1ccc2c(C3CC3)c[n-]c2c1,55.1
CC(=O)C1CC(Br)C[CH]C1=O,CC(=O)C1CC(Br)C[CH-]C1=O,55.3
[CH2]C(=O)C1CC(Br)CCC1=O,[CH2-]C(=O)C1CC(Br)CCC1=O,55.6
Cc1ccc(C(N)([O])CC2CCC2)cc1,Cc1ccc(C(N)([O-])CC2CCC2)cc1,57.1
CC(=O)[C]1CC(Br)CCC1=O,CC(=O)[C-]1CC(Br)CCC1=O,67.6
C#CCC(=O)[N]COC,C#CCC(=O)[N-]COC,70.4
CC(=O)[N]c1ccnc(C2CC2)c1,CC(=O)[N-]c1ccnc(C2CC2)c1,71.9
[C]#CC(C)=N,[C-]#CC(C)=N,80.9
[C]#CCC(=O)NCOC,[C-]#CCC(=O)NCOC,81.9
[O]B(O)c1cccc(Br)c1,[O-]B(O)c1cccc(Br)c1,82.0
[O]C(=O)C1CO1,O=C([O-])C1CO1,85.5